## Computed geometry (gas phase, Å, at the energy minimum)

33
C12H20S
C 0.6460 2.4612 0.7167
H -2.3396 -0.6292 0.8674
C 0.8681 -2.9711 -0.5894
C 0.3620 -0.0168 0.0686
H -1.2541 2.9527 -0.1900
C -0.4795 0.4611 -1.1241
H 1.4721 -3.3017 0.2587
H -1.7190 -1.1847 2.4094
H -1.7562 1.5515 1.4500
H -0.9706 1.0102 2.9165
C 0.3526 1.0399 1.1848
C 1.6631 -1.9405 -1.3832
H -1.1313 -2.1955 -0.9035
H 2.6310 -2.3460 -1.6761
C -0.0721 1.8500 -1.6043
H 1.1188 0.7455 1.9076
S 2.0536 -0.4314 -0.4533
H 0.4814 -1.4903 1.5719
H 0.6990 -3.8420 -1.2272
H 0.4990 3.1554 1.5473
H -0.4132 -0.2542 -1.9441
H 0.1010 3.8601 -0.8278
C -0.4684 -2.4398 -0.0684
H -0.6920 2.1374 -2.4550
C -1.4631 -0.6150 1.5170
H -1.5324 0.4877 -0.8259
C -0.2501 -1.2177 0.8026
H 0.9630 1.8202 -1.9526
H 1.1355 -1.6701 -2.2992
C -0.2033 2.8713 -0.4818
H 1.7008 2.5258 0.4354
H -0.9681 -3.2208 0.5089
C -1.0339 0.8366 1.8433
SMILES: C1CC[C@]23SCCC[C@@H]2CC[C@@H]3C1